Electron affinities of radicals, computed (isolated molecules, 298.15 K, ±0.6 kcal/mol)

radical                     anion                        electron affinity (kcal/mol)
[C]#CC(O)=CC(=O)Cc1ccncc1   [C-]#CC(O)=CC(=O)Cc1ccncc1   95.2
C#CC([O])=CC(=O)Cc1ccncc1   C#CC([O-])=CC(=O)Cc1ccncc1   80.5
C#CC(O)=CC(=O)[CH]c1ccncc1  C#CC(O)=CC(=O)[CH-]c1ccncc1  68.6